Conformers of CC(=O)N[C@H]1CC[C@@H](C(=O)O)C1, computed (isolated molecules, atoms numbered as in the SMILES, hydrogens last, machine-learned potential, ±0.4 kJ/mol):

{"conformer": "1", "shape": "C1-C2-N4-C5 -178°; C2-N4-C5-C6 75°; C7-C8-C9-O10 89°; C8-C9-O11-H23 177°; hydrogen bond N4-H···O10 2.11 Å", "energy_above_the_lowest_kj_per_mol": 0.0}
{"conformer": "2", "shape": "C1-C2-N4-C5 -176°; C2-N4-C5-C6 98°; C7-C8-C9-O10 96°; C8-C9-O11-H23 178°; hydrogen bond N4-H···O10 2.22 Å", "energy_above_the_lowest_kj_per_mol": 5.3}
{"conformer": "3", "shape": "C1-C2-N4-C5 170°; C2-N4-C5-C6 166°; C7-C8-C9-O10 25°; C8-C9-O11-H23 -177°", "energy_above_the_lowest_kj_per_mol": 7.2}
{"conformer": "4", "shape": "C1-C2-N4-C5 -177°; C2-N4-C5-C6 78°; C7-C8-C9-O10 -110°; C8-C9-O11-H23 -179°", "energy_above_the_lowest_kj_per_mol": 10.1}